**Bond dissociation enthalpies (calculated, isolated molecules, 298.15 K, ±0.02 eV)**

CC(CCCl)C(=O)O:

| bond | radicals formed | bond dissociation enthalpy (eV) |
| --- | --- | --- |
| C-C | methyl radical, [CH3] + O=C(O)[CH]CCCl | 3.644 |
| C-C | C[CH]C(=O)O + [CH2]CCl | 3.568 |
| C-C | [CH2]C(C)C(=O)O + [CH2]Cl | 3.894 |
| C-Cl | [CH2]CC(C)C(=O)O + chlorine atom, [Cl] | 3.716 |
| C-C | C[CH]CCCl + O=[C]O | 3.991 |
| C-O | CC([C]=O)CCCl + hydroxyl radical, [OH] | 4.755 |
| C-H | [CH2]C(CCCl)C(=O)O + hydrogen atom, [H] | 4.436 |
| C-H | C[C](CCCl)C(=O)O + hydrogen atom, [H] | 3.932 |
| C-H | CC([CH]CCl)C(=O)O + hydrogen atom, [H] | 4.348 |
| C-H | CC(C[CH]Cl)C(=O)O + hydrogen atom, [H] | 4.238 |
| O-H | CC(CCCl)C([O])=O + hydrogen atom, [H] | 4.774 |

CC(CCCl)C(C)(C)C:

| bond | radicals formed | bond dissociation enthalpy (eV) |
| --- | --- | --- |
| C-C | methyl radical, [CH3] + CC(C)(C)[CH]CCCl | 3.733 |
| C-C | C[CH]C(C)(C)C + [CH2]CCl | 3.713 |
| C-C | [CH2]C(C)C(C)(C)C + [CH2]Cl | 3.796 |
| C-Cl | [CH2]CC(C)C(C)(C)C + chlorine atom, [Cl] | 3.674 |
| C-C | C[CH]CCCl + tert-butyl radical, C[C](C)C | 3.567 |
| C-C | C[C](C)C(C)CCCl + methyl radical, [CH3] | 3.663 |
| C-H | [CH2]C(CCCl)C(C)(C)C + hydrogen atom, [H] | 4.344 |
| C-H | C[C](CCCl)C(C)(C)C + hydrogen atom, [H] | 4.183 |
| C-H | CC([CH]CCl)C(C)(C)C + hydrogen atom, [H] | 4.188 |
| C-H | CC(C[CH]Cl)C(C)(C)C + hydrogen atom, [H] | 4.208 |
| C-H | [CH2]C(C)(C)C(C)CCCl + hydrogen atom, [H] | 4.389 |

CC(CCCl)C1CC1:

| bond | radicals formed | bond dissociation enthalpy (eV) |
| --- | --- | --- |
| C-C | methyl radical, [CH3] + ClCC[CH]C1CC1 | 3.793 |
| C-C | C[CH]C1CC1 + [CH2]CCl | 3.771 |
| C-C | [CH2]C(C)C1CC1 + [CH2]Cl | 3.878 |
| C-Cl | [CH2]CC(C)C1CC1 + chlorine atom, [Cl] | 3.711 |
| C-C | C[CH]CCCl + [CH]1CC1 | 4.262 |
| C-H | [CH2]C(CCCl)C1CC1 + hydrogen atom, [H] | 4.414 |
| C-H | C[C](CCCl)C1CC1 + hydrogen atom, [H] | 4.183 |
| C-H | CC([CH]CCl)C1CC1 + hydrogen atom, [H] | 4.264 |
| C-H | CC(C[CH]Cl)C1CC1 + hydrogen atom, [H] | 4.231 |
| C-H | CC(CCCl)[C]1CC1 + hydrogen atom, [H] | 4.610 |
| C-H | CC(CCCl)C1[CH]C1 + hydrogen atom, [H] | 4.717 |